## Calculated reaction energies (isolated molecules, 298.15 K, machine-learned potential, ±3 kJ/mol)

reaction                                                                   type                                             ΔH (kJ/mol)  Gibbs energy of reaction (kJ/mol)  log10 K
O=C(CO)Nc1cccc(F)c1 + ClCl → O=C(CO)Nc1cc(F)cc(Cl)c1 + Cl                  chlorination of the aromatic ring                -119.6       -117.0                             20.5
O=C(CO)Nc1cccc(F)c1 + ClCl → O=C(Nc1cccc(F)c1)C(O)Cl + Cl                  chlorination of a saturated carbon               -132.3       -125.6                             22.0
O=C(CO)Nc1cccc(F)c1 + C → CC(=O)Nc1cccc(F)c1 + CO                          exchange of groups with methane                  26.3         17.0                               -3.0
O=C(CO)Nc1cccc(F)c1 + O[N+](=O)[O-] → O=C(CO)Nc1cc(F)ccc1[N+](=O)[O-] + O  nitration of the aromatic ring with nitric acid  -124.0       -114.6                             20.1
O=C(CO)Nc1cccc(F)c1 + C → CCO + O=CNc1cccc(F)c1                            exchange of groups with methane                  39.2         32.3                               -5.7
O=C(CO)Nc1cccc(F)c1 + O → Nc1cccc(F)c1 + O=C(O)CO                          hydrolysis of the C(=O)-N bond                   10.1         5.9                                -1.0
O=C(CO)Nc1cccc(F)c1 + ClCl → O=C(CO)Nc1cccc(F)c1Cl + Cl                    chlorination of the aromatic ring                -113.2       -108.5                             19.0
O=C(CO)Nc1cccc(F)c1 → O=CC(=O)Nc1cccc(F)c1 + [H][H]                        loss of hydrogen from the alcohol                85.2         52.1                               -9.1